Computed heats of reaction (isolated molecules, 298.15 K, ±0.03 eV)

reaction: heat of reaction (eV)
- C=CCSC=CS(C)=O + O -> C=CCSC(O)CS(C)=O: -0.525
- C=CCSC=CS(C)=O + C=CC=C -> C=CCSC1CC=CCC1S(C)=O: -1.681
- C=CCSC=C[N+](=O)[O-] + Cl -> CC(Cl)CSC=C[N+](=O)[O-]: -0.676
- C=CCSC=C[N+](=O)[O-] + [H][H] -> CCCSC=C[N+](=O)[O-]: -1.276
- C=CCSC=C[SiH3] + O -> OCCCSC=C[SiH3]: -0.379
- C=CCSC=C[SiH3] + C -> C=C + CCSC=C[SiH3]: 0.232
- C=CSC(C#N)C=C + Br -> C=CSC(C#N)CCBr: -0.780
- C=CSC(C#N)C=C + Cl -> C=CSC(C#N)CCCl: -0.677
- C=CSC(C=C)C(=O)O + [H][H] -> C=CSC(CC)C(=O)O: -1.396
- C=CSC(C=C)C(=O)O + CN -> C=CSC(C=C)C(=O)NC + O: -0.364
- C=CSC(C=C)C(C)C + [H][H] -> C=CC(SCC)C(C)C: -1.277
- C=CSC(C=C)C(C)C + ClCl -> C=CSC(C=C)C(C)CCl + Cl: -1.234
- C=CSC(C=C)C(F)F + Cl -> C=CSC(CCCl)C(F)F: -0.710
- C=CSC(C=C)C(F)F + ClCl -> C=CSC(Cl)(C=C)C(F)F + Cl: -1.130
- C=CSC(C=C)C=C + [H][H] -> C=CC(C=C)SCC: -1.323
- C=CSC(C=C)C=C + BrBr -> C=CSC(C=C)C(Br)CBr: -1.241
- C=CSC(C=C)C=O + C -> C=CCSC=C + CC=O: 0.088
- C=CSC(C=C)C=O + O -> C=CC(C=O)SCCO: -0.390
- C=CSC(C=C)CC + [H][H] -> C=CC(CC)SCC: -1.307
- C=CSC(C=C)CC + BrBr -> C=CC(CC)SC(Br)CBr: -1.166
- C=CSC(C=C)CC#N + ClCl -> C=CSC(Cl)(C=C)CC#N + Cl: -1.183
- C=CSC(C=C)CC#N + O -> C=CSC(CC#N)C(C)O: -0.554
- C=CSC(C=C)CCO + Cl -> C=CSC(CCO)C(C)Cl: -0.747
- C=CSC(C=C)CCO -> C=CSC(C=C)CC=O + [H][H]: 0.775